Conformers of CC[C@H]1C[C@H]2CCC[C@H]2CCO1 (computed, gas phase, atoms numbered as in the SMILES, hydrogens last, ±0.004 eV)

conformer: shape | energy above the lowest (eV)
1: C1-C2-C3-C4 178° | 0.000
2: C1-C2-C3-C4 -60° | 0.025
3: C1-C2-C3-C4 178° | 0.083
4: C1-C2-C3-C4 64° | 0.108
5: C1-C2-C3-C4 177° | 0.158